Calculated positions (Å), displacements from the relaxed shape (Å), forces (kcal/mol/Å, ±0.2) and work on the way back, half of force times distance (kcal/mol), a distorted molecule. Atoms in the order of the SMILES, hydrogens last

CSN(C(=O)O)C1CC1:

Positions:
C1 -0.089 0.546 -2.565
S2 -0.032 -0.827 -1.609
N3 -0.443 -0.289 -0.030
C4 -1.663 0.128 0.428
O5 -1.901 0.906 1.433
O6 -2.637 -0.203 -0.603
C7 0.789 0.139 0.794
C8 1.869 -0.812 1.102
C9 0.888 -0.499 2.148
H10 0.772 1.280 -2.139
H11 0.294 0.298 -3.606
H12 -1.099 1.122 -2.645
H13 -3.502 0.200 0.006
H14 0.956 1.123 0.566
H15 2.823 -0.472 1.002
H16 1.705 -1.772 0.541
H17 1.243 0.178 2.796
H18 0.250 -1.116 2.366

Displacements:
C1 -0.027 -0.053 0.016
S2 0.106 0.075 -0.016
N3 -0.043 -0.023 0.014
C4 -0.029 -0.065 0.066
O5 -0.078 0.080 0.060
O6 -0.013 -0.060 -0.113
C7 0.063 -0.016 0.042
C8 0.069 0.037 0.084
C9 0.018 -0.070 0.027
H10 0.033 0.029 0.101
H11 0.146 0.019 -0.005
H12 -0.080 0.007 -0.087
H13 -0.080 -0.011 0.088
H14 -0.060 -0.066 -0.051
H15 0.005 0.020 -0.032
H16 0.041 0.058 -0.047
H17 0.003 -0.039 -0.105
H18 0.144 0.011 -0.056

Forces:
C1 29.1 118.7 -33.2
S2 -23.5 -71.8 38.4
N3 58.6 6.3 30.3
C4 -28.1 65.8 -4.8
O5 16.7 -89.0 -90.8
O6 -53.9 57.5 130.0
C7 -75.4 -50.8 -13.9
C8 -55.7 -73.7 -61.1
C9 138.4 136.2 -93.6
H10 -49.0 -25.1 -25.8
H11 -15.1 0.2 28.8
H12 40.1 -27.2 4.2
H13 72.2 -38.2 -65.8
H14 16.1 53.2 5.0
H15 55.9 22.3 9.2
H16 8.6 19.3 19.3
H17 17.3 43.1 66.5
H18 -152.3 -146.6 57.0

Work:
C1 3.8
S2 4.2
N3 1.1
C4 1.9
O5 6.9
O6 8.7
C7 2.3
C8 5.9
C9 4.8
H10 2.5
H11 1.2
H12 1.9
H13 5.6
H14 2.4
H15 -0.2
H16 -0.3
H17 4.3
H18 13.4

Sum of the work: 70.3 kcal/mol. Energy above the relaxed shape: 70.8 kcal/mol